Bond strengths (computed, gas phase, 298.15 K, ±0.4 kcal/mol)

O=C(CS)SCO

bond: radicals formed | bond dissociation enthalpy (kcal/mol)
C-S: [CH2]C(=O)SCO + [SH] | 67.8
C-S: O=C([S])CS + [CH2]O | 73.0
C-S: O=[C]CS + OC[S] | 76.1
C-C: O=[C]SCO + [CH2]S | 76.9
C-H: O=C([CH]S)SCO + [H] | 81.7
S-H: O=C(C[S])SCO + [H] | 87.8
C-O: [CH2]SC(=O)CS + [OH] | 90.1
C-H: O=C(CS)S[CH]O + [H] | 92.4
O-H: [O]CSC(=O)CS + [H] | 108.2

O=C(CF)OC[N+](=O)[O-]

C-N: [CH2]OC(=O)CF + O=[N+][O-] | 58.3
C-O: [O]C(=O)CF + [CH2][N+](=O)[O-] | 88.6
C-H: O=C([CH]F)OC[N+](=O)[O-] + [H] | 93.4
C-C: O=[C]OC[N+](=O)[O-] + [CH2]F | 93.7
C-O: O=[C]CF + [O]C[N+](=O)[O-] | 97.7
C-H: O=C(CF)O[CH][N+](=O)[O-] + [H] | 100.2
C-F: [CH2]C(=O)OC[N+](=O)[O-] + [F] | 103.4

CN(C#N)c1cnsn1

C-N: [CH3] + N#C[N]c1cnsn1 | 72.2
C-N: C[N]C#N + [c]1cnsn1 | 93.4
C-H: [CH2]N(C#N)c1cnsn1 + [H] | 96.5
C-N: C[N]c1cnsn1 + [C]#N | 100.2
C-H: CN(C#N)c1[c]nsn1 + [H] | 114.3

O=C(O)OCCO

C-C: [CH2]OC(=O)O + [CH2]O | 88.0
C-O: [O]C(=O)O + [CH2]CO | 91.0
C-H: O=C(O)OC[CH]O + [H] | 91.4
C-O: [CH2]COC(=O)O + [OH] | 95.7
C-H: O=C(O)O[CH]CO + [H] | 100.3
C-O: O=[C]O + [O]CCO | 101.7
O-H: [O]CCOC(=O)O + [H] | 107.1
O-H: [O]C(=O)OCCO + [H] | 110.4
C-O: O=[C]OCCO + [OH] | 112.0

CC(=N)OC(C)=O

C-O: CC(=N)[O] + C[C]=O | 84.6
C-O: C[C]=N + CC([O])=O | 91.5
C-C: CC(=N)O[C]=O + [CH3] | 93.2
C-C: [CH3] + CC(=O)O[C]=N | 95.1
C-H: [CH2]C(=N)OC(C)=O + [H] | 95.4
C-H: [CH2]C(=O)OC(C)=N + [H] | 98.4
N-H: CC(=[N])OC(C)=O + [H] | 98.4

CC(O)C(O)CC(=O)O

C-C: C[CH]O + O=C(O)C[CH]O | 85.2
C-C: CC(O)[CH]O + [CH2]C(=O)O | 86.5
C-C: [CH3] + O=C(O)CC(O)[CH]O | 87.2
C-H: C[C](O)C(O)CC(=O)O + [H] | 94.2
C-H: CC(O)[C](O)CC(=O)O + [H] | 95.0
C-C: [CH2]C(O)C(C)O + O=[C]O | 95.9
C-H: CC(O)C(O)[CH]C(=O)O + [H] | 96.6
C-O: C[CH]C(O)CC(=O)O + [OH] | 98.1
C-O: CC(O)[CH]CC(=O)O + [OH] | 98.1
C-H: [CH2]C(O)C(O)CC(=O)O + [H] | 102.1
O-H: CC([O])C(O)CC(=O)O + [H] | 107.5
O-H: CC(O)C([O])CC(=O)O + [H] | 109.8
C-O: CC(O)C(O)C[C]=O + [OH] | 110.6
O-H: CC(O)C(O)CC([O])=O + [H] | 111.6

Cc1ccco1

C-H: [CH2]c1ccco1 + [H] | 87.0
C-C: [CH3] + [c]1ccco1 | 112.9
C-H: Cc1c[c]co1 + [H] | 119.7
C-H: Cc1cc[c]o1 + [H] | 119.7
C-H: Cc1[c]cco1 + [H] | 119.8